# Tautomeric equilibria, computed (isolated molecules, 298.15 K, from a machine-learned potential, ±0.7 kcal/mol)

| tautomer A | tautomer B | ΔH (A to B) (kcal/mol) | ΔG (A to B) (kcal/mol) |
| --- | --- | --- | --- |
| CC(=O)OCNC(=O)c1cccc(C#N)c1 | C=C(O)OCN=C(O)c1cccc(C#N)c1 | 38.8 | 39.8 |
| CC(=O)OCNC(=O)c1cccc(C#N)c1 | CC(=O)OCN=C(O)c1cccc(C#N)c1 | 11.1 | 11.9 |
| CC(=O)OCNC(=O)c1cccc(C#N)c1 | C=C(O)OCNC(=O)c1cccc(C#N)c1 | 27.9 | 28.6 |
| CC(=O)OCNC(=O)c1cccc(C(C)(C)C)c1 | C=C(O)OCNC(=O)c1cccc(C(C)(C)C)c1 | 28.5 | 28.7 |
| CC(=O)OCNC(=O)c1cccc(C(C)(C)C)c1 | C=C(O)OCN=C(O)c1cccc(C(C)(C)C)c1 | 39.9 | 40.8 |
| CC(=O)OCNC(=O)c1cccc(C(C)(C)C)c1 | CC(=O)OCN=C(O)c1cccc(C(C)(C)C)c1 | 12.4 | 13.1 |
| CC(=O)OCNC(=O)c1cccc(C(C)=O)c1 | C=C(O)OCNC(=O)c1cccc(C(=C)O)c1 | 37.9 | 39.5 |
| CC(=O)OCNC(=O)c1cccc(C(C)=O)c1 | C=C(O)OCN=C(O)c1cccc(C(=C)O)c1 | 52.2 | 53.4 |
| CC(=O)OCNC(=O)c1cccc(C(C)=O)c1 | C=C(O)OCNC(=O)c1cccc(C(C)=O)c1 | 26.4 | 27.6 |
| CC(=O)OCNC(=O)c1cccc(C(C)=O)c1 | C=C(O)c1cccc(C(=O)NCOC(C)=O)c1 | 12.2 | 12.6 |